# Computed electron affinities of radicals (gas phase, 298.15 K, ±2 kJ/mol)

radical: anion, electron affinity (kJ/mol)
- [NH]C(=O)CNS(=O)(=O)CC(F)(F)F: [NH-]C(=O)CNS(=O)(=O)CC(F)(F)F, 380
- NC(=O)[CH]NS(=O)(=O)CC(F)(F)F: NC(=O)[CH-]NS(=O)(=O)CC(F)(F)F, 229
- NC(=O)C[N]S(=O)(=O)CC(F)(F)F: NC(=O)C[N-]S(=O)(=O)CC(F)(F)F, 374
- NC(=O)CNS(=O)(=O)[CH]C(F)(F)F: NC(=O)CNS(=O)(=O)[CH-]C(F)(F)F, 318
- [NH]C(=O)CNS(=O)(=O)CC(N)=O: [NH-]C(=O)CNS(=O)(=O)CC(N)=O, 370
- NC(=O)[CH]NS(=O)(=O)CC(N)=O: NC(=O)[CH-]NS(=O)(=O)CC(N)=O, 213
- NC(=O)C[N]S(=O)(=O)CC(N)=O: NC(=O)C[N-]S(=O)(=O)CC(N)=O, 373
- NC(=O)[CH]S(=O)(=O)NCC(N)=O: NC(=O)[CH-]S(=O)(=O)NCC(N)=O, 324
- [NH]C(=O)CS(=O)(=O)NCC(N)=O: [NH-]C(=O)CS(=O)(=O)NCC(N)=O, 407
- [NH]C(=O)CNS(=O)(=O)CC1CC1: [NH-]C(=O)CNS(=O)(=O)CC1CC1, 360
- NC(=O)[CH]NS(=O)(=O)CC1CC1: NC(=O)[CH-]NS(=O)(=O)CC1CC1, 173
- NC(=O)C[N]S(=O)(=O)CC1CC1: NC(=O)C[N-]S(=O)(=O)CC1CC1, 330
- NC(=O)CNS(=O)(=O)[CH]C1CC1: NC(=O)CNS(=O)(=O)[CH-]C1CC1, 230
- [NH]C(=O)CNS(=O)(=O)CC=O: [NH-]C(=O)CNS(=O)(=O)CC=O, 371
- NC(=O)[CH]NS(=O)(=O)CC=O: NC(=O)[CH-]NS(=O)(=O)CC=O, 223
- NC(=O)C[N]S(=O)(=O)CC=O: NC(=O)C[N-]S(=O)(=O)CC=O, 372
- NC(=O)CNS(=O)(=O)[CH]C=O: NC(=O)CNS(=O)(=O)[CH-]C=O, 345